Conformers, calculated (isolated molecules, atoms numbered as in the SMILES, hydrogens last, machine-learned potential, ±0.004 eV):

C#CO/N=C/[C@@H]1C[C@H]2CCC[C@]2(OCc2nnno2)C1

conformer,shape,energy above the lowest (eV)
1,C2-O3-N4-C5 180°; N4-C5-C6-C7 111°; C11-C12-O13-C14 -74°; C12-O13-C14-C15 -108°; O13-C14-C15-N16 4°,0.000
2,C2-O3-N4-C5 -180°; N4-C5-C6-C7 116°; C11-C12-O13-C14 -66°; C12-O13-C14-C15 -142°; O13-C14-C15-N16 -129°,0.008
3,C2-O3-N4-C5 178°; N4-C5-C6-C7 112°; C11-C12-O13-C14 -74°; C12-O13-C14-C15 -116°; O13-C14-C15-N16 98°,0.019
4,C2-O3-N4-C5 -178°; N4-C5-C6-C7 115°; C11-C12-O13-C14 -66°; C12-O13-C14-C15 -139°; O13-C14-C15-N16 104°,0.031
5,C2-O3-N4-C5 -179°; N4-C5-C6-C7 -125°; C11-C12-O13-C14 -63°; C12-O13-C14-C15 -155°; O13-C14-C15-N16 -127°,0.037

C#CO/N=C\[C@@H]1C[C@@H]2CCC[C@@]2(OCc2nnno2)C1

conformer,shape,energy above the lowest (eV)
1,C2-O3-N4-C5 -179°; N4-C5-C6-C7 -170°; C11-C12-O13-C14 64°; C12-O13-C14-C15 -102°; O13-C14-C15-N16 125°,0.000
2,C2-O3-N4-C5 180°; N4-C5-C6-C7 -170°; C11-C12-O13-C14 73°; C12-O13-C14-C15 179°; O13-C14-C15-N16 131°,0.011

C#CO/N=C\[C@@H]1C[C@H]2CCC[C@@]2(OCc2nnno2)C1

conformer,shape,energy above the lowest (eV)
1,C2-O3-N4-C5 -179°; N4-C5-C6-C7 -172°; C11-C12-O13-C14 65°; C12-O13-C14-C15 -164°; O13-C14-C15-N16 120°,0.000
2,C2-O3-N4-C5 179°; N4-C5-C6-C7 -171°; C11-C12-O13-C14 67°; C12-O13-C14-C15 -149°; O13-C14-C15-N16 -128°,0.010
3,C2-O3-N4-C5 -180°; N4-C5-C6-C7 -169°; C11-C12-O13-C14 -68°; C12-O13-C14-C15 -119°; O13-C14-C15-N16 91°,0.040
4,C2-O3-N4-C5 178°; N4-C5-C6-C7 -154°; C11-C12-O13-C14 65°; C12-O13-C14-C15 83°; O13-C14-C15-N16 -134°,0.043
5,C2-O3-N4-C5 179°; N4-C5-C6-C7 -171°; C11-C12-O13-C14 66°; C12-O13-C14-C15 -78°; O13-C14-C15-N16 -63°,0.044